Electron affinities of radicals (calculated, isolated molecules, 298.15 K, ±2 kJ/mol):

radical	anion	electron affinity (kJ/mol)
COC(=O)[C](N)Cl	COC(=O)[C-](N)Cl	126
CC(C)(C[N+](=O)[O-])C([O])=O	CC(C)(C[N+](=O)[O-])C(=O)[O-]	390
C=C(C)C=COCC(=C)C[O]	C=C(C)C=COCC(=C)C[O-]	240
[CH2]C(=O)OCC=CCC(F)(F)F	[CH2-]C(=O)OCC=CCC(F)(F)F	200
CCC1COC(=O)[C]1NC(C)=O	CCC1COC(=O)[C-]1NC(C)=O	174
CCC1COC(=O)C1[N]C(C)=O	CCC1COC(=O)C1[N-]C(C)=O	304
[CH2]C(=O)NC1C(=O)OCC1CC	[CH2-]C(=O)NC1C(=O)OCC1CC	182
N=CC=CC([O])=O	N=CC=CC(=O)[O-]	366